# Conformers, calculated (gas phase, atoms numbered as in the SMILES, hydrogens last, ±0.4 kJ/mol)

## C=CC/C=C/C(=O)C[Si](C)(C)C

conformer: shape | relative energy (kJ/mol)
- 1: C1-C2-C3-C4 115°; C2-C3-C4-C5 114°; C4-C5-C6-O7 178°; C5-C6-C8-Si9 94°; C6-C8-Si9-C10 -60° | 0.0
- 2: C1-C2-C3-C4 117°; C2-C3-C4-C5 -11°; C4-C5-C6-O7 -3°; C5-C6-C8-Si9 89°; C6-C8-Si9-C10 63° | 0.7
- 3: C1-C2-C3-C4 116°; C2-C3-C4-C5 118°; C4-C5-C6-O7 -177°; C5-C6-C8-Si9 -94°; C6-C8-Si9-C10 -58° | 0.9
- 4: C1-C2-C3-C4 12°; C2-C3-C4-C5 -121°; C4-C5-C6-O7 176°; C5-C6-C8-Si9 95°; C6-C8-Si9-C10 -62° | 1.6
- 5: C1-C2-C3-C4 118°; C2-C3-C4-C5 -10°; C4-C5-C6-O7 177°; C5-C6-C8-Si9 95°; C6-C8-Si9-C10 60° | 1.9

## COc1ccn(C#CCCCN2CCCSC2)n1

- 1: C1-O2-C3-C4 -179°; C8-C9-C10-C11 -50°; C9-C10-C11-N12 -52°; C10-C11-N12-C13 155°; C11 on N12 equatorial | 0.0
- 2: C1-O2-C3-C4 -179°; C8-C9-C10-C11 -55°; C9-C10-C11-N12 -56°; C10-C11-N12-C13 155°; C11 on N12 equatorial | 0.7
- 3: C1-O2-C3-C4 180°; C8-C9-C10-C11 63°; C9-C10-C11-N12 62°; C10-C11-N12-C13 81°; C11 on N12 equatorial | 4.9
- 4: C1-O2-C3-C4 180°; C8-C9-C10-C11 64°; C9-C10-C11-N12 -174°; C10-C11-N12-C13 165°; C11 on N12 equatorial | 8.5
- 5: C1-O2-C3-C4 180°; C8-C9-C10-C11 179°; C9-C10-C11-N12 173°; C10-C11-N12-C13 71°; C11 on N12 equatorial | 10.3

## CS[C@@]1([Si](C)(C)CO[C@H]2CCC[C@@H]3N[C@@H]32)CNC[C@@H]1C(C)=O

- 1: C1-S2-C3-Si4 -86°; S2-C3-Si4-C5 -80°; C3-Si4-C7-O8 -53°; Si4-C7-O8-C9 174°; C7-O8-C9-C10 163° | 0.0
- 2: C1-S2-C3-Si4 -91°; S2-C3-Si4-C5 -169°; C3-Si4-C7-O8 -55°; Si4-C7-O8-C9 180°; C7-O8-C9-C10 164° | 6.4
- 3: C1-S2-C3-Si4 57°; S2-C3-Si4-C5 29°; C3-Si4-C7-O8 -73°; Si4-C7-O8-C9 165°; C7-O8-C9-C10 65° | 8.3
- 4: C1-S2-C3-Si4 -128°; S2-C3-Si4-C5 67°; C3-Si4-C7-O8 179°; Si4-C7-O8-C9 -105°; C7-O8-C9-C10 164° | 9.6
- 5: C1-S2-C3-Si4 180°; S2-C3-Si4-C5 169°; C3-Si4-C7-O8 54°; Si4-C7-O8-C9 175°; C7-O8-C9-C10 159° | 12.9

## CO[C@@H]1CC[C@@H](NC(=O)N[C@@H]2CCc3nonc3[C@@H]2OC)S1

- 1: C1-O2-C3-C4 -176°; C5-C6-N7-C8 -89°; C6-N7-C8-O9 9°; N7-C8-N10-C11 -166°; C8-N10-C11-C12 -161° | 0.0
- 2: C1-O2-C3-C4 -176°; C5-C6-N7-C8 -86°; C6-N7-C8-O9 9°; N7-C8-N10-C11 -167°; C8-N10-C11-C12 -73° | 3.3
- 3: C1-O2-C3-C4 -174°; C5-C6-N7-C8 -152°; C6-N7-C8-O9 14°; N7-C8-N10-C11 -167°; C8-N10-C11-C12 -150° | 9.3
- 4: C1-O2-C3-C4 -177°; C5-C6-N7-C8 -86°; C6-N7-C8-O9 9°; N7-C8-N10-C11 -163°; C8-N10-C11-C12 -135° | 13.6
- 5: C1-O2-C3-C4 -173°; C5-C6-N7-C8 52°; C6-N7-C8-O9 -157°; N7-C8-N10-C11 179°; C8-N10-C11-C12 -80° | 15.8

## CO[C@@H]1CC[C@@H](NC(=O)N[C@H]2CCc3nonc3[C@@H]2OC)S1

- 1: C1-O2-C3-C4 -176°; C5-C6-N7-C8 -86°; C6-N7-C8-O9 11°; N7-C8-N10-C11 -167°; C8-N10-C11-C12 72° | 0.0
- 2: C1-O2-C3-C4 -176°; C5-C6-N7-C8 -88°; C6-N7-C8-O9 11°; N7-C8-N10-C11 -168°; C8-N10-C11-C12 74° | 7.1
- 3: C1-O2-C3-C4 -175°; C5-C6-N7-C8 -87°; C6-N7-C8-O9 12°; N7-C8-N10-C11 -172°; C8-N10-C11-C12 75° | 7.3
- 4: C1-O2-C3-C4 -177°; C5-C6-N7-C8 -87°; C6-N7-C8-O9 10°; N7-C8-N10-C11 -168°; C8-N10-C11-C12 73° | 15.9
- 5: C1-O2-C3-C4 -177°; C5-C6-N7-C8 -164°; C6-N7-C8-O9 152°; N7-C8-N10-C11 -177°; C8-N10-C11-C12 72° | 16.6

## CO[C@@H]1CC[C@H](NC(=O)N[C@@H]2CCc3nonc3[C@@H]2OC)S1

- 1: C1-O2-C3-C4 -172°; C5-C6-N7-C8 88°; C6-N7-C8-O9 -12°; N7-C8-N10-C11 168°; C8-N10-C11-C12 -73° | 0.0
- 2: C1-O2-C3-C4 -172°; C5-C6-N7-C8 85°; C6-N7-C8-O9 -10°; N7-C8-N10-C11 167°; C8-N10-C11-C12 -72° | 0.0
- 3: C1-O2-C3-C4 -175°; C5-C6-N7-C8 77°; C6-N7-C8-O9 8°; N7-C8-N10-C11 -168°; C8-N10-C11-C12 -159° | 0.9
- 4: C1-O2-C3-C4 -175°; C5-C6-N7-C8 80°; C6-N7-C8-O9 9°; N7-C8-N10-C11 -169°; C8-N10-C11-C12 -76° | 8.6